Isomers of C15H18N4O4S (calculated, isolated molecules, 298.15 K, from a machine-learned potential, ±4 kJ/mol)

isomer	enthalpy above the lowest of these (kJ/mol)
COC(=O)c1nc(C(=O)c2[nH]ncc2OC)c(N(C)C)cc1SC	0.0
O=C(C[C@H]1C[C@@H](C#COC(=O)[C@@H]2CCCCN2)S1)Oc1nnc[nH]1	110.6